Enthalpies of isomers, calculated (isolated molecules, 298.15 K):

**C14H15NO (±0.03 eV)**

isomer	relative enthalpy (eV)
C=C[C@@H](CC#N)O/C=C\c1ccc(C)cc1	1.763
C=CO[C@@H](/C=C/c1ccc(C)cc1)CC#N	1.694
COCC1=CCC[C@@H]1c1ccc(C#N)cc1	1.290
CC(C)c1cccnc1Oc1ccccc1	0.288
CC(=O)c1cccc2ccc(N(C)C)cc12	0.273
CC[C@@H]1CC[C@@H](c2ccc(C#N)cc2)C1=O	0.181
N#CC[C@@H]1CC[C@H](Cc2ccccc2)C1=O	0.155
COc1ccnc2cc3c(cc12)CCCC3	0.000

**C7H6F3NO (±0.02 eV)**

isomer	relative enthalpy (eV)
N#CCC(=O)/C=C/CC(F)(F)F	0.598
OCc1ccnc(C(F)(F)F)c1	0.130
OCc1ccc(C(F)(F)F)cn1	0.000

**C14H17NO (±0.03 eV)**

isomer	relative enthalpy (eV)
C=C/C=C(\C(=O)Cc1ccccc1)N(C)C	0.764
O=C(NC(C1CC1)C1CC1)c1ccccc1	0.532
C#C[C@@H](NC(=O)c1ccccc1)C(C)(C)C	0.345
C#Cc1cccc(C(=O)NCC(C)(C)C)c1	0.203
C=C/C=C(/C(=O)c1ccc(N)cc1)C(C)C	0.000

**C10H11N3O2S (±0.03 eV)**

isomer	relative enthalpy (eV)
C#Cc1cnc(N(C)C)c([N+](=O)[O-])c1SC	5.072
SCOc1nnoc1CCc1ccncc1	2.319
O=C(O)[C@@H]1CSC[C@@H](C#Cc2ncn[nH]2)C1	1.127
NCc1ccc(S(N)(=O)=O)c2ncccc12	0.000

**C16H20N2O5 (±0.014 eV)**

isomer	relative enthalpy (eV)
C=C[C@@H]1Oc2c(C(=O)OC)ccnc2[C@@]1(CN)[C@H](C)CC(=O)O	0.088
C=C[C@@H]1Oc2c(C(=O)OC)ccnc2[C@]1(CN)[C@H](C)CC(=O)O	0.072
C=C[C@@H]1Oc2c(C(=O)OC)ccnc2[C@]1(CN)[C@@H](C)CC(=O)O	0.050
C=C[C@@H]1Oc2c(C(=O)OC)ccnc2[C@@]1(CN)[C@@H](C)CC(=O)O	0.000

**C8H15FN2OS (±0.01 eV)**

isomer	relative enthalpy (eV)
CN(C)[C@@H]1[C@@H]2CSCO[C@H]2N[C@H]1F	0.228
CN(C)[C@@H]1[C@H]2CSCO[C@@H]2N[C@@H]1F	0.127
CN(C)[C@@H]1[C@H]2CSCO[C@@H]2N[C@H]1F	0.074
CN(C)[C@@H]1[C@@H]2CSCO[C@@H]2N[C@H]1F	0.000